**Torsional energies of FC(F)(F)c1ncccn1 (computed, gas phase, the rest relaxed at each angle, atoms numbered as in the SMILES, hydrogens last, machine-learned potential, ±0.1 kcal/mol)**

F1-C2-C5-N6 angle (degrees): energy (kcal/mol)
0: 0.0
30: 0.1
60: 0.0
90: 0.1
120: 0.0
150: 0.1
180: 0.0
210: 0.1
240: 0.0
270: 0.1
300: 0.0
330: 0.1